Tautomeric equilibria, computed (isolated molecules, 298.15 K, machine-learned potential, ±3 kJ/mol):

| tautomer A | tautomer B | ΔH (A to B) (kJ/mol) | ΔG (A to B) (kJ/mol) | B at equilibrium (%) |
| --- | --- | --- | --- | --- |
| COc1oc(C(=N)O)cc1S | COc1oc(C(N)=O)cc1S | -46.8 | -50.1 | >99 |
| C=C(O)Oc1cc(N(C)C)oc1OC | COc1oc(N(C)C)cc1OC(C)=O | -105.7 | -107.3 | >99 |
| COC1=C(C(=O)O)CC(=NC(C)=O)O1 | COc1oc(NC(C)=O)cc1C(=O)O | -29.3 | -31.1 | >99 |
| C=C(O)N=C1CC(C(=O)O)=C(OC)O1 | COc1oc(NC(C)=O)cc1C(=O)O | -99.0 | -101.8 | >99 |
| COc1oc(N=C(C)O)cc1C(=O)O | COc1oc(NC(C)=O)cc1C(=O)O | -27.8 | -31.4 | >99 |
| C=C(O)Nc1cc(C(=O)O)c(OC)o1 | COc1oc(NC(C)=O)cc1C(=O)O | -94.5 | -96.4 | >99 |
| C=C(O)Nc1cc([N+](=O)[O-])c(OC)o1 | COc1oc(NC(C)=O)cc1[N+](=O)[O-] | -94.2 | -94.9 | >99 |
| COc1oc(N=C(C)O)cc1[N+](=O)[O-] | COc1oc(NC(C)=O)cc1[N+](=O)[O-] | -28.5 | -32.8 | >99 |
| COC1=C([N+](=O)[O-])CC(=NC(C)=O)O1 | COc1oc(NC(C)=O)cc1[N+](=O)[O-] | -28.8 | -31.3 | >99 |
| C=C(O)N=C1CC([N+](=O)[O-])=C(OC)O1 | COc1oc(NC(C)=O)cc1[N+](=O)[O-] | -95.3 | -99.7 | >99 |